# Bond strengths, computed (gas phase, 298.15 K, some bonds left out, from a machine-learned potential, ±1.6 kJ/mol)

## CBC

bond: radicals formed; bond dissociation enthalpy (kJ/mol)
C-H: [CH2]BC + [H] (hydrogen atom); 399
B-H: C[B]C + [H] (hydrogen atom); 434
C-B: [CH3] (methyl radical) + [BH]C; 437

## CBC#CC

C-H: [CH2]C#CBC + [H] (hydrogen atom); 374
C-H: [CH2]BC#CC + [H] (hydrogen atom); 396
C-B: [CH3] (methyl radical) + [BH]C#CC; 419
C-C: [C]#CBC + [CH3] (methyl radical); 521
C-B: [BH]C + [C]#CC; 612